# Computed conformers of O=C(NCN(c1noc(NO)n1)c1nnn[nH]1)c1ccncn1 (isolated molecules, atoms numbered as in the SMILES, hydrogens last, ±0.004 eV)

conformer  shape                                                                                                                        relative energy (eV)
1          O1-C2-N3-C4 6°; C2-N3-C4-N5 78°; N3-C4-N5-C6 -111°; C4-N5-C6-N7 169°; O8-C9-N10-O11 37°; hydrogen bond N17-H···N7 2.10 Å     0.000
2          O1-C2-N3-C4 6°; C2-N3-C4-N5 81°; N3-C4-N5-C6 -110°; C4-N5-C6-N7 167°; O8-C9-N10-O11 156°; hydrogen bond N17-H···N7 2.10 Å    0.022
3          O1-C2-N3-C4 6°; C2-N3-C4-N5 75°; N3-C4-N5-C6 59°; C4-N5-C6-N7 -172°; O8-C9-N10-O11 -35°; hydrogen bond N17-H···N7 2.11 Å     0.108
4          O1-C2-N3-C4 6°; C2-N3-C4-N5 78°; N3-C4-N5-C6 -109°; C4-N5-C6-N7 165°; O8-C9-N10-O11 -18°; hydrogen bond N17-H···N7 2.10 Å    0.117
5          O1-C2-N3-C4 -6°; C2-N3-C4-N5 -87°; N3-C4-N5-C6 -60°; C4-N5-C6-N7 174°; O8-C9-N10-O11 -155°; hydrogen bond N17-H···N7 2.10 Å  0.125